**Calculated conformers (gas phase, atoms numbered as in the SMILES, hydrogens last, machine-learned potential, ±0.004 eV)**

C(=C\N1CCCCC1)/[C@H]1CNc2[nH]cnc21

conformer,shape,ΔE (eV)
1,C1-C2-N3-C4 142°; C2-C1-C9-C10 -112°,0.000
2,C1-C2-N3-C4 -8°; C2-C1-C9-C10 -125°,0.010
3,C1-C2-N3-C4 -7°; C2-C1-C9-C10 120°,0.028
4,C1-C2-N3-C4 148°; C2-C1-C9-C10 -110°,0.041
5,C1-C2-N3-C4 -150°; C2-C1-C9-C10 -127°,0.064

O=C(/C=C/[C@H](O)C(=O)O)CF

conformer,shape,ΔE (eV)
1,O1-C2-C3-C4 1°; C3-C4-C5-O6 3°; C4-C5-O6-H15 -119°; C4-C5-C7-O8 120°; C5-C7-O9-H16 179°; hydrogen bond O6-H···O8 2.06 Å,0.000
2,O1-C2-C3-C4 -166°; C3-C4-C5-O6 5°; C4-C5-O6-H15 -118°; C4-C5-C7-O8 120°; C5-C7-O9-H16 180°; hydrogen bond O6-H···O8 2.06 Å,0.057
3,O1-C2-C3-C4 -179°; C3-C4-C5-O6 4°; C4-C5-O6-H15 -121°; C4-C5-C7-O8 122°; C5-C7-O9-H16 -179°; hydrogen bond O6-H···O8 2.07 Å,0.099
4,O1-C2-C3-C4 3°; C3-C4-C5-O6 -2°; C4-C5-O6-H15 -157°; C4-C5-C7-O8 -44°; C5-C7-O9-H16 178°,0.139
5,O1-C2-C3-C4 3°; C3-C4-C5-O6 -125°; C4-C5-O6-H15 -118°; C4-C5-C7-O8 117°; C5-C7-O9-H16 180°; hydrogen bond O6-H···O8 2.05 Å,0.140

COc1ccc(CC(=C=O)NC(C)=O)cc1

conformer,shape,ΔE (eV)
1,C1-O2-C3-C4 0°; C5-C6-C7-C8 -118°; C6-C7-C8-C9 -129°; C7-C8-N11-C12 180°; C8-N11-C12-C13 176°,0.000
2,C1-O2-C3-C4 -1°; C5-C6-C7-C8 -62°; C6-C7-C8-C9 128°; C7-C8-N11-C12 -180°; C8-N11-C12-C13 -176°,0.004
3,C1-O2-C3-C4 -1°; C5-C6-C7-C8 -69°; C6-C7-C8-C9 129°; C7-C8-N11-C12 -180°; C8-N11-C12-C13 -176°,0.006

C[Si](C)(C)[C@H](O)[C@H](O)CC(F)(F)F

conformer,shape,ΔE (eV)
1,C1-Si2-C5-O6 47°; Si2-C5-O6-H24 174°; Si2-C5-C7-O8 -175°; C5-C7-O8-H26 -172°; C5-C7-C9-C10 -172°,0.000
2,C1-Si2-C5-O6 77°; Si2-C5-O6-H24 -48°; Si2-C5-C7-O8 -50°; C5-C7-O8-H26 -177°; C5-C7-C9-C10 -165°,0.068
3,C1-Si2-C5-O6 178°; Si2-C5-O6-H24 178°; Si2-C5-C7-O8 -172°; C5-C7-O8-H26 74°; C5-C7-C9-C10 -146°,0.081
4,C1-Si2-C5-O6 -163°; Si2-C5-O6-H24 50°; Si2-C5-C7-O8 62°; C5-C7-O8-H26 47°; C5-C7-C9-C10 -71°; hydrogen bond O8-H···O6 2.18 Å,0.098
5,C1-Si2-C5-O6 -66°; Si2-C5-O6-H24 161°; Si2-C5-C7-O8 57°; C5-C7-O8-H26 48°; C5-C7-C9-C10 -149°,0.104

C[Si](C)(C)[C@H](O)[C@@H](O)CC(F)(F)F

conformer,shape,ΔE (eV)
1,C1-Si2-C5-O6 -158°; Si2-C5-O6-H24 -170°; Si2-C5-C7-O8 172°; C5-C7-O8-H26 -169°; C5-C7-C9-C10 165°; hydrogen bond O6-H···O8 2.12 Å,0.000
2,C1-Si2-C5-O6 -66°; Si2-C5-O6-H24 52°; Si2-C5-C7-O8 62°; C5-C7-O8-H26 46°; C5-C7-C9-C10 71°; hydrogen bond O8-H···O6 2.26 Å,0.046
3,C1-Si2-C5-O6 172°; Si2-C5-O6-H24 153°; Si2-C5-C7-O8 72°; C5-C7-O8-H26 39°; C5-C7-C9-C10 -56°; hydrogen bond O8-H···O6 2.16 Å,0.059
4,C1-Si2-C5-O6 73°; Si2-C5-O6-H24 -164°; Si2-C5-C7-O8 166°; C5-C7-O8-H26 76°; C5-C7-C9-C10 -58°; hydrogen bond O6-H···O8 2.13 Å,0.065
5,C1-Si2-C5-O6 48°; Si2-C5-O6-H24 160°; Si2-C5-C7-O8 -67°; C5-C7-O8-H26 -177°; C5-C7-C9-C10 162°,0.079

Clc1cccc(/C=C/CC2CC2)c1

conformer,shape,ΔE (eV)
1,C5-C6-C7-C8 13°; C7-C8-C9-C10 -120°; C8-C9-C10-C11 -153°,0.000
2,C5-C6-C7-C8 -15°; C7-C8-C9-C10 -122°; C8-C9-C10-C11 -153°,0.000
3,C5-C6-C7-C8 160°; C7-C8-C9-C10 -6°; C8-C9-C10-C11 154°,0.005
4,C5-C6-C7-C8 -170°; C7-C8-C9-C10 -118°; C8-C9-C10-C11 153°,0.011
5,C5-C6-C7-C8 9°; C7-C8-C9-C10 -119°; C8-C9-C10-C11 153°,0.014